**Calculated enthalpies of homolysis of CC(N)(C#N)B(O)O (gas phase, 298.15 K, some bonds left out, ±0.5 kcal/mol)**

bond: radicals formed | enthalpy of homolysis (kcal/mol)
C-C: methyl radical ([CH3]) + N#C[C](N)B(O)O | 63.1
C-N: C[C](C#N)B(O)O + amino radical ([NH2]) | 70.3
C-B: C[C](N)C#N + O[B]O | 84.8
N-H: CC([NH])(C#N)B(O)O + hydrogen atom ([H]) | 100.2
C-H: [CH2]C(N)(C#N)B(O)O + hydrogen atom ([H]) | 100.3
C-C: C[C](N)B(O)O + [C]#N | 100.5
B-O: CC(N)([B]O)C#N + hydroxyl radical ([OH]) | 151.3